## Computed length of the C-N bond by substituent (gas phase)

substituent,molecule,length of the C-N bond (Å)
methylthio,CSc1cccc(S(=O)(=O)NCNC(C)=O)c1,1.451
hydroxymethyl,CC(=O)NCNS(=O)(=O)c1cccc(CO)c1,1.451
cyclopropyl,CC(=O)NCNS(=O)(=O)c1cccc(C2CC2)c1,1.451
ethyl,CCc1cccc(S(=O)(=O)NCNC(C)=O)c1,1.451
dimethylamino,CC(=O)NCNS(=O)(=O)c1cccc(N(C)C)c1,1.451
aminomethyl,CC(=O)NCNS(=O)(=O)c1cccc(CN)c1,1.451
cyano,CC(=O)NCNS(=O)(=O)c1cccc(C#N)c1,1.452
formyl,CC(=O)NCNS(=O)(=O)c1cccc(C=O)c1,1.452
fluoro,CC(=O)NCNS(=O)(=O)c1cccc(F)c1,1.452
isopropyl,CC(=O)NCNS(=O)(=O)c1cccc(C(C)C)c1,1.452
bromo,CC(=O)NCNS(=O)(=O)c1cccc(Br)c1,1.452
vinyl,C=Cc1cccc(S(=O)(=O)NCNC(C)=O)c1,1.452
hydroxy,CC(=O)NCNS(=O)(=O)c1cccc(O)c1,1.452
carboxy,CC(=O)NCNS(=O)(=O)c1cccc(C(=O)O)c1,1.452
chloro,CC(=O)NCNS(=O)(=O)c1cccc(Cl)c1,1.452
ethynyl,C#Cc1cccc(S(=O)(=O)NCNC(C)=O)c1,1.452
nitro,CC(=O)NCNS(=O)(=O)c1cccc([N+](=O)[O-])c1,1.452
mercapto,CC(=O)NCNS(=O)(=O)c1cccc(S)c1,1.452
methoxy,COc1cccc(S(=O)(=O)NCNC(C)=O)c1,1.452
amino,CC(=O)NCNS(=O)(=O)c1cccc(N)c1,1.453
methyl,CC(=O)NCNS(=O)(=O)c1cccc(C)c1,1.456
H,CC(=O)NCNS(=O)(=O)c1ccccc1,1.456
acetyl,CC(=O)NCNS(=O)(=O)c1cccc(C(C)=O)c1,1.457
carbamoyl,CC(=O)NCNS(=O)(=O)c1cccc(C(N)=O)c1,1.461